# Conformers of CCO[C@@H]1CC[C@@](C#C[C@]2(Cl)C[C@@H]2SC)([N+](=O)[O-])N1, computed (gas phase, atoms numbered as in the SMILES, hydrogens last, from a machine-learned potential, ±0.004 eV)

| conformer | shape | relative energy (eV) |
| --- | --- | --- |
| 1 | C1-C2-O3-C4 178°; C2-O3-C4-C5 179°; C12-C13-S14-C15 -147°; C6-C7-N16-O17 118° | 0.000 |
| 2 | C1-C2-O3-C4 174°; C2-O3-C4-C5 58°; C12-C13-S14-C15 -147°; C6-C7-N16-O17 -62° | 0.072 |
| 3 | C1-C2-O3-C4 -178°; C2-O3-C4-C5 -81°; C12-C13-S14-C15 -147°; C6-C7-N16-O17 118° | 0.076 |
| 4 | C1-C2-O3-C4 -105°; C2-O3-C4-C5 176°; C12-C13-S14-C15 -147°; C6-C7-N16-O17 120° | 0.095 |
| 5 | C1-C2-O3-C4 71°; C2-O3-C4-C5 -104°; C12-C13-S14-C15 -147°; C6-C7-N16-O17 22° | 0.153 |